Calculated forces (eV/Å, ±0.009) and positions (Å), distorted molecules. Atoms in the order of the SMILES, hydrogens last

# FC(F)(F)O/N=C/C=C\c1cccs1

Energy above the relaxed shape: 5.955 eV

atom Fx Fy Fz x y z
F1 2.395 0.161 -1.951 -4.394 1.470 -0.928
C2 -2.653 -1.074 0.602 -3.444 1.333 -2.000
F3 0.170 0.824 -0.290 -4.080 0.537 -2.861
F4 -0.302 -1.318 0.595 -3.219 2.547 -2.521
O5 -0.415 2.343 0.965 -2.335 0.623 -1.667
N6 0.362 -0.786 -0.388 -1.752 1.545 -0.671
C7 3.147 -3.048 1.618 -0.607 1.099 -0.392
C8 -0.507 -19.448 -6.243 0.274 1.716 0.722
C9 4.669 -1.436 4.615 1.400 1.131 1.004
C10 -1.825 -6.653 -0.658 1.863 -0.250 1.033
C11 2.550 5.442 -1.491 1.083 -1.630 1.156
C12 -13.698 -2.088 2.010 1.899 -2.762 0.953
C13 11.936 1.662 -0.181 3.068 -2.518 0.793
S14 -0.522 1.287 -0.225 3.520 -0.863 0.884
H15 -1.642 2.915 0.795 -0.117 0.034 -0.817
H16 -2.501 20.502 2.826 0.187 2.526 0.798
H17 -1.608 0.454 -1.916 2.151 1.576 1.799
H18 -1.663 -0.098 0.316 0.045 -1.606 1.167
H19 1.526 0.407 -0.209 1.279 -3.690 1.050
H20 0.583 -0.049 -0.789 3.838 -3.228 1.038

Bond to hydrogen, length, relaxed length, force on H away from its neighbour:
C7–H15 1.247 1.084 -3.406
C8–H16 0.818 1.081 20.825
C9–H17 1.181 1.083 -2.142
C11–H18 1.038 1.079 1.664
C12–H19 1.120 1.079 -1.200
C13–H20 1.076 1.076 0.270

# Fc1ccc(-c2ccc(-c3ccccc3)[nH]2)cc1

Energy above the relaxed shape: 2.493 eV

atom Fx Fy Fz x y z
F1 0.011 1.383 -1.125 -1.557 5.629 -2.722
C2 -6.510 -3.573 4.382 -0.961 4.587 -2.225
C3 5.038 0.063 -1.250 -1.854 3.673 -1.408
C4 -1.824 3.457 -2.754 -1.224 2.545 -0.759
C5 1.140 4.410 -1.799 0.105 2.248 -0.930
C6 2.634 -7.551 3.290 0.700 1.221 -0.272
C7 -4.051 -1.751 -0.100 2.005 0.889 0.218
C8 3.573 1.874 -0.227 1.971 -0.441 0.815
C9 -2.351 -1.009 -0.206 0.757 -0.967 0.634
C10 0.491 -1.115 1.446 0.210 -2.277 1.003
C11 -2.737 -0.584 -2.744 0.836 -2.986 2.082
C12 2.031 -0.404 1.797 0.336 -4.258 2.364
C13 -0.665 1.469 -0.829 -0.753 -4.782 1.723
C14 1.331 -0.416 0.762 -1.449 -4.074 0.740
C15 0.787 2.382 -0.782 -0.905 -2.886 0.378
N16 -1.784 3.654 -1.895 -0.023 -0.046 0.022
C17 -4.843 -1.978 1.739 0.938 3.224 -1.635
C18 4.971 -0.184 -1.381 0.305 4.321 -2.189
H19 -1.683 0.213 0.244 -2.862 3.903 -1.329
H20 -1.002 -1.489 1.406 -1.903 1.965 -0.248
H21 2.389 1.638 0.043 2.787 1.526 0.131
H22 -1.284 0.372 -0.431 2.893 -0.919 1.234
H23 1.610 0.715 1.116 1.654 -2.575 2.551
H24 -1.033 0.768 -1.052 0.899 -4.867 3.144
H25 -0.609 -2.548 0.924 -1.167 -5.677 1.975
H26 -0.481 -0.269 -0.148 -2.282 -4.479 0.219
H27 -0.287 0.130 -0.205 -1.309 -2.351 -0.465
H28 1.989 -0.668 0.803 -1.045 -0.059 -0.250
H29 2.504 -0.162 -0.425 1.909 2.964 -1.798
H30 0.647 1.172 -0.598 0.961 4.891 -2.783

Bond to hydrogen, length, relaxed length, force on H away from its neighbour:
C3–H19 1.037 1.080 1.702
C4–H20 1.029 1.082 2.199
C7–H21 1.012 1.076 2.872
C8–H22 1.120 1.076 -1.377
C11–H23 1.029 1.081 2.075
C12–H24 1.139 1.081 -1.642
C13–H25 1.018 1.080 2.717
C14–H26 1.063 1.081 0.552
C15–H27 1.077 1.082 0.333
N16–H28 1.058 1.003 -2.120
C17–H29 1.018 1.081 2.497
C18–H30 1.053 1.080 1.375

# [SiH3]c1cccnc1-c1ccc(Cl)cc1

Energy above the relaxed shape: 0.540 eV

atom Fx Fy Fz x y z
Si1 0.176 0.305 -0.928 -1.319 1.296 1.817
C2 -1.455 1.132 0.686 -1.409 0.855 -0.047
C3 1.294 -1.035 0.466 -2.502 1.407 -0.762
C4 -2.259 1.690 -0.703 -2.568 1.163 -2.118
C5 1.498 -1.488 -2.083 -1.557 0.498 -2.712
N6 -0.991 0.458 -2.584 -0.501 -0.057 -2.065
C7 1.803 -0.717 3.557 -0.474 0.135 -0.799
C8 -2.442 1.019 -1.925 0.727 -0.507 -0.073
C9 3.108 -1.105 1.099 0.522 -1.218 1.077
C10 -0.757 0.730 -0.280 1.658 -1.831 1.683
C11 -0.205 -1.167 1.071 2.915 -1.658 1.097
Cl12 -0.200 0.255 -0.037 4.286 -2.472 1.824
C13 -1.686 0.867 -1.339 3.090 -0.989 -0.076
C14 2.253 0.064 0.736 1.939 -0.435 -0.711
H15 -0.066 -0.126 0.118 -1.781 0.204 2.677
H16 -0.248 -0.016 0.053 0.079 1.654 2.164
H17 0.257 -0.317 0.011 -2.236 2.471 1.981
H18 -0.356 0.362 0.493 -3.270 1.977 -0.298
H19 1.252 -0.763 0.739 -3.420 1.608 -2.723
H20 -0.158 0.187 0.795 -1.538 0.331 -3.807
H21 -1.358 -0.011 0.326 -0.394 -1.354 1.560
H22 0.093 -0.001 -0.247 1.550 -2.377 2.616
H23 0.666 0.043 -0.213 4.042 -0.909 -0.537
H24 -0.221 -0.367 0.189 2.069 0.156 -1.617

Bond to hydrogen, length, relaxed length, force on H away from its neighbour:
Si1–H15 1.465 1.476 0.184
Si1–H16 1.484 1.474 -0.225
Si1–H17 1.499 1.476 -0.404
C3–H18 1.063 1.083 0.666
C4–H19 1.136 1.080 -1.632
C5–H20 1.108 1.083 -0.817
C9–H21 1.044 1.082 1.343
C10–H22 1.086 1.080 -0.221
C13–H23 1.061 1.080 0.694
C14–H24 1.090 1.081 -0.383

# Nc1ccc(CC#Cc2ccco2)cc1

Energy above the relaxed shape: 0.295 eV

atom Fx Fy Fz x y z
N1 -2.902 0.189 4.805 0.950 -1.768 4.591
C2 0.044 0.330 -1.621 0.245 -1.322 3.516
C3 0.095 -0.040 0.205 -1.133 -1.093 3.527
C4 0.033 0.013 -0.039 -1.794 -0.739 2.360
C5 -0.039 0.002 -0.003 -1.110 -0.607 1.153
C6 -0.020 -0.013 0.018 -1.883 -0.268 -0.105
C7 0.010 0.008 -0.024 -1.073 0.262 -1.196
C8 -0.014 -0.015 0.020 -0.403 0.690 -2.107
C9 -0.005 0.007 -0.008 0.366 1.202 -3.175
C10 0.011 -0.003 -0.012 0.892 2.435 -3.421
C11 -0.009 -0.044 -0.002 1.562 2.342 -4.678
C12 -0.007 0.018 0.040 1.393 1.063 -5.099
O13 0.012 0.005 -0.026 0.670 0.350 -4.200
C14 0.079 0.018 0.001 0.263 -0.832 1.148
C15 -0.218 0.173 -0.453 0.933 -1.185 2.312
H16 1.584 0.495 -0.406 1.888 -1.517 4.688
H17 1.354 -1.150 -2.522 0.460 -1.443 5.529
H18 -0.004 -0.009 0.018 -1.685 -1.192 4.453
H19 0.010 -0.004 0.004 -2.862 -0.561 2.393
H20 0.005 0.012 -0.002 -2.398 -1.161 -0.469
H21 0.001 0.001 -0.003 -2.664 0.456 0.136
H22 -0.003 0.008 0.007 0.803 3.292 -2.779
H23 0.007 0.016 -0.004 2.094 3.118 -5.198
H24 0.000 0.000 0.000 1.712 0.527 -5.973
H25 -0.008 0.000 -0.004 0.816 -0.722 0.225
H26 -0.019 -0.015 0.011 2.001 -1.360 2.285

Bond to hydrogen, length, relaxed length, force on H away from its neighbour:
N1–H16 0.976 1.007 1.610
N1–H17 1.107 1.007 -3.074
C3–H18 1.083 1.083 0.018
C4–H19 1.083 1.083 -0.010
C6–H20 1.093 1.093 -0.011
C6–H21 1.092 1.092 -0.001
C10–H22 1.074 1.074 0.011
C11–H23 1.075 1.075 0.017
C12–H24 1.074 1.074 0.000
C14–H25 1.082 1.082 -0.001
C15–H26 1.083 1.083 -0.017

# O=C[C@H]1CC[C@H](CC(=O)O)C1

Energy above the relaxed shape: 6.197 eV

atom Fx Fy Fz x y z
O1 -4.800 1.460 1.020 3.095 0.888 1.044
C2 4.097 -2.553 1.383 1.916 1.165 1.484
C3 2.009 -0.449 1.057 0.669 1.626 0.698
C4 -3.349 4.541 3.819 1.062 1.854 -0.849
C5 0.182 -6.342 -6.850 0.190 0.865 -1.333
C6 3.463 0.332 -4.133 -0.102 -0.358 -0.288
C7 2.273 -3.143 -5.511 -1.242 -1.212 -0.605
C8 -10.327 3.906 -10.558 -1.324 -2.453 0.228
O9 8.422 -4.148 9.999 -0.652 -2.753 1.021
O10 1.880 -2.018 3.677 -2.484 -3.199 -0.206
C11 0.775 4.495 7.294 -0.445 0.448 0.791
H12 -0.358 1.083 -3.032 1.818 0.866 2.709
H13 -0.889 0.535 0.428 0.463 2.552 1.192
H14 1.007 -3.012 0.580 0.768 3.003 -1.152
H15 3.246 -0.379 -0.805 2.048 1.646 -0.830
H16 -0.945 0.479 0.224 -0.706 1.188 -1.812
H17 -1.646 1.100 3.036 0.767 0.338 -2.460
H18 -2.883 0.909 0.372 0.994 -0.882 -0.223
H19 -1.242 1.575 3.370 -0.878 -1.810 -1.852
H20 -0.926 -0.061 0.260 -2.097 -0.644 -0.889
H21 -0.630 2.251 -2.742 -2.426 -3.965 0.540
H22 1.060 -1.890 -0.826 -1.407 1.097 0.868
H23 -0.418 1.329 -2.060 -0.325 -0.112 1.846

Bond to hydrogen, length, relaxed length, force on H away from its neighbour:
C2–H12 1.265 1.106 -3.165
C3–H13 1.070 1.092 0.832
C4–H14 1.224 1.087 -3.213
C4–H15 1.008 1.088 3.239
C5–H16 1.066 1.093 0.839
C5–H17 1.371 1.090 -3.610
C6–H18 1.217 1.094 -2.969
C7–H19 1.430 1.094 -3.913
C7–H20 1.065 1.093 0.642
O10–H21 1.071 0.965 -3.555
C11–H22 1.163 1.093 -1.986
C11–H23 1.200 1.090 -2.472

# FC(F)(F)[C@@H]1C=C[C@@H]([SiH3])C=C1

Energy above the relaxed shape: 0.168 eV

atom Fx Fy Fz x y z
F1 0.698 0.536 -0.336 -0.245 -3.437 1.076
C2 -0.227 -1.787 -0.844 0.680 -2.623 0.481
F3 -0.757 0.563 0.403 1.290 -3.383 -0.488
F4 0.305 0.430 0.852 1.627 -2.373 1.344
C5 0.149 0.005 -0.039 0.007 -1.405 -0.099
C6 0.244 0.323 -0.474 1.018 -0.538 -0.781
C7 -0.726 -0.178 0.163 1.091 0.787 -0.606
C8 -0.126 -0.683 0.121 0.108 1.559 0.249
Si9 0.151 -0.403 -0.085 -1.077 2.554 -0.852
C10 1.076 -1.351 -1.738 -0.700 0.651 1.166
C11 0.198 1.969 0.310 -0.738 -0.691 0.969
H12 0.113 -0.005 -0.311 -0.731 -1.822 -0.788
H13 -0.128 -0.035 0.234 1.710 -1.007 -1.478
H14 0.020 0.090 0.079 1.833 1.342 -1.164
H15 0.099 0.342 0.142 0.659 2.267 0.858
H16 -0.038 0.157 -0.043 -0.261 3.412 -1.726
H17 -0.030 0.041 -0.038 -1.973 3.357 0.001
H18 0.122 0.176 0.224 -1.863 1.616 -1.704
H19 -0.530 0.321 0.728 -1.263 1.107 1.934
H20 -0.614 -0.512 0.651 -1.326 -1.296 1.603

Bond to hydrogen, length, relaxed length, force on H away from its neighbour:
C5–H12 1.092 1.096 0.122
C6–H13 1.088 1.082 -0.216
C7–H14 1.082 1.082 0.019
C8–H15 1.084 1.095 0.353
Si9–H16 1.472 1.477 0.096
Si9–H17 1.475 1.477 0.019
Si9–H18 1.491 1.475 -0.303
C10–H19 1.056 1.083 0.951
C11–H20 1.055 1.082 1.027

# CS[C@H]1O[C@@H]1N(C)C

Energy above the relaxed shape: 10.919 eV

atom Fx Fy Fz x y z
C1 -2.579 -1.777 2.175 -1.023 -3.398 -0.269
S2 1.645 0.553 -0.655 -1.845 -1.939 0.557
C3 4.941 -7.345 1.645 -0.484 -0.704 0.232
O4 0.031 0.438 -0.093 -0.167 -0.430 -1.108
C5 -15.939 -11.597 -6.542 -0.425 0.635 0.056
N6 16.211 16.157 6.893 0.115 1.564 0.390
C7 -5.647 1.729 -1.228 0.231 2.738 -0.415
C8 -21.242 -26.233 -0.016 1.687 1.364 0.772
H9 -0.950 0.851 -0.456 -0.132 -3.845 0.256
H10 2.278 1.305 -0.391 -1.956 -4.148 -0.115
H11 0.266 0.519 -0.656 -0.900 -3.315 -1.323
H12 -3.362 1.058 -0.864 0.641 -1.203 0.728
H13 1.367 -0.127 -0.370 -1.552 0.906 -0.134
H14 1.452 -0.471 -1.187 0.551 2.529 -1.391
H15 -0.411 -0.631 0.001 0.721 3.610 0.040
H16 2.948 -0.063 1.519 -0.971 2.985 -0.795
H17 4.688 -4.862 -8.642 2.093 0.930 0.095
H18 13.664 26.624 10.950 2.027 1.995 1.016
H19 0.640 3.873 -2.082 1.590 0.277 1.639

Bond to hydrogen, length, relaxed length, force on H away from its neighbour:
C1–H9 1.127 1.087 -1.301
C1–H10 1.207 1.087 -2.622
C1–H11 1.064 1.087 0.721
C3–H12 1.327 1.083 -3.571
C5–H13 1.175 1.084 -1.281
C7–H14 1.048 1.097 1.642
C7–H15 1.099 1.089 -0.684
C7–H16 1.285 1.088 -3.220
C8–H17 0.901 1.096 10.950
C8–H18 0.757 1.089 31.852
C8–H19 1.394 1.086 -4.360

# NC/C=N\C(=O)CCl

Energy above the relaxed shape: 2.919 eV

atom Fx Fy Fz x y z
N1 0.324 -0.296 5.647 0.528 0.215 1.288
C2 -5.304 5.353 -2.881 1.462 0.892 0.511
C3 -0.108 -2.183 0.536 1.001 0.901 -0.977
N4 -0.954 0.696 -0.224 0.212 0.040 -1.480
C5 0.189 -8.440 5.051 -0.519 -0.871 -0.859
O6 -1.216 5.803 -2.277 -0.064 -2.114 -0.520
C7 1.428 4.358 -5.212 -2.018 -0.693 -0.409
Cl8 -0.092 -0.641 0.853 -2.806 -1.905 0.447
H9 -0.875 -1.776 -3.578 0.686 0.665 2.359
H10 -0.561 0.736 -0.212 0.833 -0.771 1.414
H11 0.131 -1.289 -0.074 1.431 2.008 0.761
H12 5.906 -1.919 0.209 2.396 0.656 0.504
H13 1.443 1.777 -0.212 1.403 1.392 -1.810
H14 0.095 0.090 2.522 -2.429 -0.659 -1.543
H15 -0.407 -2.265 -0.148 -2.068 0.418 -0.043

Bond to hydrogen, length, relaxed length, force on H away from its neighbour:
N1–H9 1.172 1.009 -4.068
N1–H10 1.040 1.011 -0.888
C2–H11 1.144 1.092 -1.277
C2–H12 0.963 1.099 6.194
C3–H13 1.047 1.089 1.556
C7–H14 1.207 1.088 -2.400
C7–H15 1.171 1.085 -2.178